Electron affinities of radicals, computed (gas phase, 298.15 K, from a machine-learned potential, ±0.5 kcal/mol)

radical: anion, electron affinity (kcal/mol)
- CC#CCC(=O)[CH]O: CC#CCC(=O)[CH-]O, 34.8
- CC#C[CH]C(=O)CO: CC#C[CH-]C(=O)CO, 52.2
- CC#CCC(=O)C[O]: CC#CCC(=O)C[O-], 56.6